Enthalpies of isomers, calculated (isolated molecules, 298.15 K)

C6H4N4 (±1.9 kJ/mol)

| isomer | enthalpy above the lowest of these (kJ/mol) |
| --- | --- |
| c1cc2cncnc2nn1 | 0.0 |
| c1cc2nncnc2cn1 | 2.8 |

C10H14N2O (±1 kJ/mol)

| isomer | enthalpy above the lowest of these (kJ/mol) |
| --- | --- |
| CO/C(CN)=N/Cc1ccccc1 | 0.0 |
| CO/C(CN)=N\Cc1ccccc1 | 14.4 |

C12H19P (±2 kJ/mol)

| isomer | enthalpy above the lowest of these (kJ/mol) |
| --- | --- |
| CP(C)c1ccc(C(C)(C)C)cc1 | 0.0 |
| CP(C)c1ccccc1C(C)(C)C | 23.7 |
| CC(C)(C)[P@@H]CCc1ccccc1 | 32.8 |

C4H4BrNO (±0.7 kJ/mol)

| isomer | enthalpy above the lowest of these (kJ/mol) |
| --- | --- |
| N#C/C=C/[C@@H](O)Br | 0.0 |
| N#C/C=C\[C@@H](O)Br | 1.6 |

C7H8F3NO (±0.9 kJ/mol)

| isomer | enthalpy above the lowest of these (kJ/mol) |
| --- | --- |
| N[C@H]1C=C[C@@H](OC(F)(F)F)C=C1 | 0.0 |
| N[C@H]1C=C[C@H](OC(F)(F)F)C=C1 | 0.3 |

C6H8O3S (±0.8 kJ/mol)

| isomer | enthalpy above the lowest of these (kJ/mol) |
| --- | --- |
| O=C(O)[C@@H]1CC[C@H](S)C1=O | 0.0 |
| O=C(O)[C@@H]1CC[C@@H](S)C1=O | 1.3 |